# Isomers, computed (isolated molecules, 298.15 K, machine-learned potential, ±0.4 kcal/mol)

## C6H13NOS

isomer	ΔH relative to the lowest isomer listed (kcal/mol)
CSC[C@H](C)CC(N)=O	0.0
NC(=O)CCCCCS	1.2
CC(=O)NCCCCS	5.0
CCC/C(=N\CS)OC	29.2

## C11H14O2

isomer	ΔH relative to the lowest isomer listed (kcal/mol)
CC/C=C/[C@H](O)Oc1ccccc1	0.0
CC/C=C\[C@H](O)Oc1ccccc1	1.5

## C7H12O2S

isomer	ΔH relative to the lowest isomer listed (kcal/mol)
CC(C)(C)CC(=S)C(=O)O	0.0
CC(C)C#CCS(C)(=O)=O	45.5